Computed geometry of CC(C)[C@@H]1C[C@@H](F)N(CNc2c(Cl)ccc(Cl)c2O)N1, C13H18Cl2FN3O (gas phase, Å, at the energy minimum)

Rotational constants (GHz): 0.390, 0.234, 0.186

38
CC(C)[C@@H]1C[C@@H](F)N(CNc2c(Cl)ccc(Cl)c2O)N1
H -0.413 0.850 4.454
H -1.305 -2.902 2.124
H -2.484 -1.452 -0.284
N -2.540 -0.447 -0.224
H 3.030 -2.301 -0.704
O -1.668 -2.321 1.446
H 1.574 -2.146 0.285
H 1.752 1.126 -3.426
F -0.622 0.809 -3.791
H 0.723 0.170 0.938
C -0.986 -0.706 3.097
H -0.176 -1.282 -2.378
C -0.855 0.616 3.498
H -1.246 2.650 2.941
H 3.146 -1.679 0.945
Cl -0.425 -1.996 4.111
H 3.272 0.169 -0.737
C 2.532 -1.683 0.045
C -1.539 -1.038 1.870
C 2.304 -0.265 -0.463
H 1.507 1.618 0.323
H 1.964 -1.000 -2.434
H -2.592 1.111 -1.639
H 1.750 1.878 -1.828
Cl -2.509 2.585 0.471
N -0.673 0.421 -1.483
C -2.096 0.161 -1.465
H 2.335 0.607 1.506
N 0.104 -0.791 -1.526
H -0.568 2.273 -2.415
C 1.481 -0.298 -1.753
H -2.391 -0.527 -2.265
C -1.314 1.611 2.655
C -1.887 1.283 1.430
C 1.680 0.588 0.635
C -0.188 1.260 -2.517
C 1.314 1.085 -2.432
C -1.991 -0.036 0.990